Calculated conformers of CS(=O)(=O)N(Br)C(=O)O (isolated molecules, atoms numbered as in the SMILES, hydrogens last, from a machine-learned potential, ±0.1 kcal/mol)

{"conformer": "1", "shape": "C1-S2-N5-Br6 -72°; S2-N5-C7-O8 -158°; N5-C7-O9-H13 0°; hydrogen bond O9-H···O4 1.72 Å", "relative_energy_kcal_per_mol": 0.00}
{"conformer": "2", "shape": "C1-S2-N5-Br6 131°; S2-N5-C7-O8 19°; N5-C7-O9-H13 -178°", "relative_energy_kcal_per_mol": 1.46}
{"conformer": "3", "shape": "C1-S2-N5-Br6 121°; S2-N5-C7-O8 -161°; N5-C7-O9-H13 -177°", "relative_energy_kcal_per_mol": 2.50}
{"conformer": "4", "shape": "C1-S2-N5-Br6 -139°; S2-N5-C7-O8 -24°; N5-C7-O9-H13 -6°", "relative_energy_kcal_per_mol": 4.07}